**Bonds broken and formed, calculated (isolated molecules, 298.15 K, bond dissociation enthalpies in kJ/mol, from a machine-learned potential, ±2 kJ/mol)**

COCN1C=CNC=C1 + Cl -> COC(Cl)N1C=CNC=C1 + [H][H]
Broken: C-H in COCN1C=CNC=C1 386.8, Cl-H in Cl 431.1
Formed: C-Cl in COC(Cl)N1C=CNC=C1 347.0, H-H in [H][H] 435.4
ΔH = 817.9 - 782.4 = 35.5 kJ/mol